# Tautomers, computed (isolated molecules, 298.15 K, ±0.02 eV)

tautomer A: tautomer B | ΔH (A to B) (eV) | ΔG (A to B) (eV)
CN(C)N1CC(C(F)(F)F)CC1=O: CN(C)N1CC(C(F)(F)F)C=C1O | 0.927 | 0.954
CN(C)N1CC(C(N)=O)CC1=O: CN(C)N1CC(C(=N)O)CC1=O | 0.517 | 0.543
CN(C)N1CC(C(N)=O)CC1=O: CN(C)N1CC(C(N)=O)C=C1O | 0.891 | 0.935
CN(C)N1CC(C(N)=O)CC1=O: CN(C)N1CC(C(=N)O)C=C1O | 1.404 | 1.457
CN(C)N1CC(C(N)=O)CC1=O: CN(C)N1CC(=C(N)O)CC1=O | 0.963 | 0.949
CN(C)N1CC(C2CC2)CC1=O: CN(C)N1CC(C2CC2)C=C1O | 0.999 | 1.025
CN(C)N1CC(C=O)CC1=O: CN(C)N1CC(=CO)C=C1O | 1.143 | 1.162
CN(C)N1CC(C=O)CC1=O: CN(C)N1CC(C=O)C=C1O | 0.935 | 0.953
CN(C)N1CC(C=O)CC1=O: CN(C)N1CC(=CO)CC1=O | 0.330 | 0.316